# Computed reaction enthalpies from bond strengths (isolated molecules, 298.15 K, bond dissociation enthalpies in kJ/mol, ±2 kJ/mol)

CN(C)CC(N)CC(F)(F)F + CCl -> CN(C)C + NC(CCl)CC(F)(F)F
Broken: N-C in CN(C)CC(N)CC(F)(F)F 341, C-Cl in CCl 350
Formed: N-C in CN(C)C 330, C-Cl in NC(CCl)CC(F)(F)F 358
ΔH = 691 - 688 = 3 kJ/mol